Conformers of CCC(=O)/C=C/[C@@H](O)NC(C)=O, calculated (gas phase, atoms numbered as in the SMILES, hydrogens last, machine-learned potential, ±0.4 kJ/mol):

conformer,shape,energy above the lowest (kJ/mol)
1,C1-C2-C3-O4 -1°; C2-C3-C5-C6 2°; C5-C6-C7-O8 -150°; C6-C7-O8-H21 -172°; C6-C7-N9-C10 177°; hydrogen bond O8-H···O12 2.24 Å,0.00
2,C1-C2-C3-O4 105°; C2-C3-C5-C6 179°; C5-C6-C7-O8 1°; C6-C7-O8-H21 -174°; C6-C7-N9-C10 177°; hydrogen bond O8-H···O12 2.19 Å,0.43
3,C1-C2-C3-O4 0°; C2-C3-C5-C6 175°; C5-C6-C7-O8 8°; C6-C7-O8-H21 68°; C6-C7-N9-C10 -75°; hydrogen bond O8-H···O12 2.03 Å,5.38
4,C1-C2-C3-O4 -96°; C2-C3-C5-C6 4°; C5-C6-C7-O8 132°; C6-C7-O8-H21 -178°; C6-C7-N9-C10 -178°; hydrogen bond O8-H···O12 2.12 Å,6.63
5,C1-C2-C3-O4 -96°; C2-C3-C5-C6 7°; C5-C6-C7-O8 119°; C6-C7-O8-H21 67°; C6-C7-N9-C10 -71°; hydrogen bond O8-H···O12 2.05 Å,7.82